Enthalpies of isomers of C16H13NO (computed, gas phase, 298.15 K, machine-learned potential, ±0.3 kcal/mol):

| isomer | enthalpy above the lowest of these (kcal/mol) |
| --- | --- |
| N#Cc1ccc(C/C(O)=C\c2ccccc2)cc1 | 2.0 |
| N#Cc1ccc(C/C(O)=C/c2ccccc2)cc1 | 0.0 |